Bond dissociation enthalpies, computed (isolated molecules, 298.15 K, from a machine-learned potential, ±0.5 kcal/mol):

CC(=O)Oc1cccc(C#N)n1:

| bond | radicals formed | bond dissociation enthalpy (kcal/mol) |
| --- | --- | --- |
| C-O | acetyl radical (C[C]=O) + N#Cc1cccc([O])n1 | 82.7 |
| C-C | methyl radical ([CH3]) + N#Cc1cccc(O[C]=O)n1 | 93.5 |
| C-H | [CH2]C(=O)Oc1cccc(C#N)n1 + hydrogen atom ([H]) | 98.6 |
| C-O | CC([O])=O + N#Cc1ccc[c]n1 | 98.7 |
| C-H | CC(=O)Oc1c[c]cc(C#N)n1 + hydrogen atom ([H]) | 113.6 |
| C-H | CC(=O)Oc1[c]ccc(C#N)n1 + hydrogen atom ([H]) | 114.3 |
| C-H | CC(=O)Oc1cc[c]c(C#N)n1 + hydrogen atom ([H]) | 115.7 |
| C-C | CC(=O)Oc1ccc[c]n1 + [C]#N | 126.4 |

COCCC(C)C(C)=O:

| bond | radicals formed | bond dissociation enthalpy (kcal/mol) |
| --- | --- | --- |
| C-C | COCC[CH]C(C)=O + methyl radical ([CH3]) | 81.3 |
| C-C | [CH2]COC + C[CH]C(C)=O | 81.4 |
| C-C | C[CH]CCOC + acetyl radical (C[C]=O) | 82.8 |
| C-O | methyl radical ([CH3]) + CC(=O)C(C)CC[O] | 83.8 |
| C-C | COCCC(C)[C]=O + methyl radical ([CH3]) | 84.6 |
| C-O | methoxy radical (C[O]) + [CH2]CC(C)C(C)=O | 87.0 |
| C-C | [CH2]OC + [CH2]C(C)C(C)=O | 88.4 |
| C-H | COCC[C](C)C(C)=O + hydrogen atom ([H]) | 89.8 |
| C-H | CO[CH]CC(C)C(C)=O + hydrogen atom ([H]) | 95.9 |
| C-H | [CH2]OCCC(C)C(C)=O + hydrogen atom ([H]) | 96.3 |
| C-H | [CH2]C(=O)C(C)CCOC + hydrogen atom ([H]) | 96.3 |
| C-H | COC[CH]C(C)C(C)=O + hydrogen atom ([H]) | 100.3 |
| C-H | [CH2]C(CCOC)C(C)=O + hydrogen atom ([H]) | 101.4 |

COC1CCC(C(C)C)CC1:

| bond | radicals formed | bond dissociation enthalpy (kcal/mol) |
| --- | --- | --- |
| C-O | methyl radical ([CH3]) + CC(C)C1CCC([O])CC1 | 83.2 |
| C-C | COC1CC[CH]CC1 + isopropyl radical (C[CH]C) | 85.6 |
| C-O | methoxy radical (C[O]) + CC(C)C1CC[CH]CC1 | 86.7 |
| C-C | C[CH]C1CCC(OC)CC1 + methyl radical ([CH3]) | 87.0 |
| C-H | [CH2]OC1CCC(C(C)C)CC1 + hydrogen atom ([H]) | 95.1 |
| C-H | CO[C]1CCC(C(C)C)CC1 + hydrogen atom ([H]) | 95.1 |
| C-H | COC1CCC([C](C)C)CC1 + hydrogen atom ([H]) | 96.5 |
| C-H | COC1CC[C](C(C)C)CC1 + hydrogen atom ([H]) | 97.0 |
| C-H | COC1C[CH]C(C(C)C)CC1 + hydrogen atom ([H]) | 98.5 |
| C-H | COC1[CH]CC(C(C)C)CC1 + hydrogen atom ([H]) | 99.2 |
| C-H | [CH2]C(C)C1CCC(OC)CC1 + hydrogen atom ([H]) | 101.3 |

FC(F)(F)c1ccc(S)cn1:

| bond | radicals formed | bond dissociation enthalpy (kcal/mol) |
| --- | --- | --- |
| S-H | FC(F)(F)c1ccc([S])cn1 + hydrogen atom ([H]) | 82.2 |
| C-S | FC(F)(F)c1cc[c]cn1 + sulfanyl radical ([SH]) | 88.5 |
| C-C | F[C](F)F + Sc1cc[c]nc1 | 105.1 |
| C-H | FC(F)(F)c1ccc(S)[c]n1 + hydrogen atom ([H]) | 107.9 |
| C-H | FC(F)(F)c1c[c]c(S)cn1 + hydrogen atom ([H]) | 113.4 |
| C-H | FC(F)(F)c1[c]cc(S)cn1 + hydrogen atom ([H]) | 114.5 |
| C-F | fluorine atom ([F]) + F[C](F)c1ccc(S)cn1 | 118.5 |

Fc1ccc2nc(S)[nH]c2c1:

| bond | radicals formed | bond dissociation enthalpy (kcal/mol) |
| --- | --- | --- |
| S-H | Fc1ccc2nc([S])[nH]c2c1 + hydrogen atom ([H]) | 78.6 |
| C-S | Fc1ccc2n[c][nH]c2c1 + sulfanyl radical ([SH]) | 91.8 |
| N-H | Fc1ccc2c(c1)[N]C(S)=N2 + hydrogen atom ([H]) | 92.5 |
| C-H | Fc1c[c]c2nc(S)[nH]c2c1 + hydrogen atom ([H]) | 115.0 |
| C-H | Fc1[c]cc2nc(S)[nH]c2c1 + hydrogen atom ([H]) | 115.5 |
| C-H | Fc1[c]c2[nH]c(S)nc2cc1 + hydrogen atom ([H]) | 116.2 |
| C-F | fluorine atom ([F]) + Sc1nc2cc[c]cc2[nH]1 | 126.2 |

Fc1ccc(C2CN2)cc1:

| bond | radicals formed | bond dissociation enthalpy (kcal/mol) |
| --- | --- | --- |
| N-H | Fc1ccc(C2C[N]2)cc1 + hydrogen atom ([H]) | 95.0 |
| C-H | Fc1ccc([C]2CN2)cc1 + hydrogen atom ([H]) | 97.4 |
| C-H | Fc1ccc(C2[CH]N2)cc1 + hydrogen atom ([H]) | 105.3 |
| C-C | Fc1cc[c]cc1 + [CH]1CN1 | 111.1 |
| C-H | Fc1c[c]c(C2CN2)cc1 + hydrogen atom ([H]) | 114.3 |
| C-H | Fc1[c]cc(C2CN2)cc1 + hydrogen atom ([H]) | 114.9 |
| C-F | fluorine atom ([F]) + [c]1ccc(C2CN2)cc1 | 126.7 |

CS(=O)(=O)CC(=O)OCCC#N:

| bond | radicals formed | bond dissociation enthalpy (kcal/mol) |
| --- | --- | --- |
| C-S | C[S](=O)=O + [CH2]C(=O)OCCC#N | 66.0 |
| C-S | methyl radical ([CH3]) + N#CCCOC(=O)C[S](=O)=O | 74.8 |
| C-C | [CH2]OC(=O)CS(C)(=O)=O + [CH2]C#N | 83.2 |
| C-O | CS(=O)(=O)CC([O])=O + [CH2]CC#N | 93.0 |
| C-H | CS(=O)(=O)CC(=O)OC[CH]C#N + hydrogen atom ([H]) | 94.8 |
| C-C | [CH2]S(C)(=O)=O + N#CCCO[C]=O | 95.7 |
| C-H | CS(=O)(=O)CC(=O)O[CH]CC#N + hydrogen atom ([H]) | 100.7 |
| C-H | CS(=O)(=O)[CH]C(=O)OCCC#N + hydrogen atom ([H]) | 100.9 |
| C-O | CS(=O)(=O)C[C]=O + N#CCC[O] | 102.3 |
| C-H | [CH2]S(=O)(=O)CC(=O)OCCC#N + hydrogen atom ([H]) | 104.7 |
| C-C | [CH2]COC(=O)CS(C)(=O)=O + [C]#N | 120.9 |

Cc1cccc(O[N+](=O)[O-])c1:

| bond | radicals formed | bond dissociation enthalpy (kcal/mol) |
| --- | --- | --- |
| N-O | Cc1cccc([O])c1 + O=[N+][O-] | 17.4 |
| C-H | [CH2]c1cccc(O[N+](=O)[O-])c1 + hydrogen atom ([H]) | 90.0 |
| C-O | Cc1c[c]ccc1 + [O][N+](=O)[O-] | 94.2 |
| C-C | methyl radical ([CH3]) + O=[N+]([O-])Oc1c[c]ccc1 | 104.0 |
| C-H | Cc1c[c]cc(O[N+](=O)[O-])c1 + hydrogen atom ([H]) | 113.1 |
| C-H | Cc1[c]ccc(O[N+](=O)[O-])c1 + hydrogen atom ([H]) | 113.2 |
| C-H | Cc1[c]c(O[N+](=O)[O-])ccc1 + hydrogen atom ([H]) | 114.8 |
| C-H | Cc1cc[c]c(O[N+](=O)[O-])c1 + hydrogen atom ([H]) | 115.3 |